**Acidities of C#CCCC=Cc1ccc(C)cc1 (computed, isolated molecules, 298.15 K, ±2 kJ/mol)**

{"ion_formed": "[C-]#CCCC=Cc1ccc(C)cc1", "atom": "C", "deprotonation_enthalpy_kj_per_mol": 1576}